Deprotonation enthalpies of Nc1nc(C(F)(F)F)co1 (calculated, gas phase, 298.15 K, from a machine-learned potential, ±2 kJ/mol):

ion formed	atom	deprotonation enthalpy (kJ/mol)
[NH-]c1nc(C(F)(F)F)co1	N	1448